Bonds broken and formed (calculated, gas phase, 298.15 K, bond dissociation enthalpies in kJ/mol, ±2 kJ/mol)

N#CCOC(=O)C(N)N + [H][H] → C#N + COC(=O)C(N)N
Broken: C-C in N#CCOC(=O)C(N)N 479.3, H-H in [H][H] 435.4
Formed: C-H in C#N 528.3, C-H in COC(=O)C(N)N 417.0
ΔH = 914.7 - 945.3 = -30.6 kJ/mol

N#CCOC(=O)C(N)S + O → NC(S)C(=O)O + N#CCO
Broken: C-O in N#CCOC(=O)C(N)S 421.3, O-H in O 496.4
Formed: C-O in NC(S)C(=O)O 459.3, O-H in N#CCO 449.0
ΔH = 917.7 - 908.3 = 9.4 kJ/mol

NC(=O)C(N)C(=O)OCCl + Br → NC(=O)C(N)C(=O)OC(Cl)Br + [H][H]
Broken: C-H in NC(=O)C(N)C(=O)OCCl 415.1, Br-H in Br 364.7
Formed: C-Br in NC(=O)C(N)C(=O)OC(Cl)Br 266.2, H-H in [H][H] 435.4
ΔH = 779.8 - 701.6 = 78.2 kJ/mol